A molecule relaxed and distorted, calculated positions (Å). Atoms in the order of the SMILES, hydrogens last

**CC(=O)Oc1ccc([S@@](C)=O)[nH]1**

1074.6 kJ/mol higher:
atom x y z
C1 1.859 -3.202 -1.457
C2 1.340 -2.194 -0.682
O3 1.369 -2.083 0.428
O4 0.949 -0.995 -1.413
C5 0.429 0.138 -0.931
C6 0.039 1.248 -1.693
C7 -0.571 2.383 -0.783
C8 -0.445 1.548 0.219
S9 -0.850 2.032 2.144
C10 -2.482 1.310 2.142
O11 -0.061 1.245 2.910
N12 0.252 0.344 0.210
H13 2.410 -3.624 -1.081
H14 1.333 -3.464 -2.250
H15 3.034 -2.696 -1.933
H16 0.208 1.260 -2.613
H17 -0.788 3.260 -0.991
H18 -2.584 0.363 1.971
H19 -3.030 1.740 1.466
H20 -2.844 1.566 3.131
H21 0.534 -0.245 1.103

Relaxed:
atom x y z
C1 2.039 -3.093 -1.551
C2 1.430 -2.026 -0.699
O3 1.279 -2.074 0.492
O4 1.058 -0.975 -1.473
C5 0.465 0.141 -0.944
C6 0.106 1.251 -1.665
C7 -0.436 2.173 -0.731
C8 -0.391 1.569 0.502
S9 -0.887 2.099 2.104
C10 -2.539 1.386 2.090
O11 -0.106 1.267 3.054
N12 0.154 0.319 0.367
H13 2.378 -3.904 -0.917
H14 1.299 -3.456 -2.261
H15 2.870 -2.682 -2.119
H16 0.234 1.379 -2.726
H17 -0.814 3.158 -0.939
H18 -2.450 0.314 1.931
H19 -3.121 1.856 1.299
H20 -2.978 1.592 3.064
H21 0.408 -0.296 1.125